A relaxed molecule: computed positions (Å); atoms in the order of the SMILES, hydrogens last

{"atoms": ["C", "C", "C", "C", "F", "C", "C", "C", "C", "C", "C", "O", "H", "H", "H", "H", "H", "H", "H", "H", "H", "H", "H", "H", "H", "H", "H"],
 "positions": [[1.134, 0.126, 2.705], [0.067, 0.655, 2.108], [0.107, 1.441, 0.833], [-0.32, 2.868, 1.124], [-0.234, 3.639, -0.028], [-0.796, 0.821, -0.235], [-0.317, -0.558, -0.68], [1.009, -0.479, -1.386], [2.097, -1.161, -1.031], [-1.322, -1.206, -1.631], [-1.252, -2.705, -1.751], [-2.124, -0.545, -2.253], [2.123, 0.237, 2.279], [1.048, -0.431, 3.627], [-0.914, 0.519, 2.557], [1.137, 1.469, 0.469], [-1.356, 2.906, 1.467], [0.325, 3.324, 1.873], [-1.814, 0.74, 0.154], [-0.848, 1.479, -1.102], [-0.201, -1.219, 0.184], [1.047, 0.195, -2.237], [3.024, -1.063, -1.577], [2.085, -1.83, -0.18], [-0.22, -3.026, -1.886], [-1.869, -3.042, -2.579], [-1.613, -3.151, -0.823]]}

SMILES: C=C[C@H](CF)C[C@H](C=C)C(C)=O